**Deprotonation enthalpy by substituent, computed (isolated molecules, 298.15 K, ±2 kJ/mol)**

| substituent | molecule | product | deprotonation enthalpy (kJ/mol) |
| --- | --- | --- | --- |
| dihydroxyboryl | O=C(O)C(Cc1ccc(Cl)cc1)B(O)O | O=C(O)[C-](Cc1ccc(Cl)cc1)B(O)O | 1419 |
| difluoromethyl | O=C(O)C(Cc1ccc(Cl)cc1)C(F)F | O=C(O)[C-](Cc1ccc(Cl)cc1)C(F)F | 1437 |
| vinyl | C=CC(Cc1ccc(Cl)cc1)C(=O)O | C=C[C-](Cc1ccc(Cl)cc1)C(=O)O | 1442 |
| methylthio | CSC(Cc1ccc(Cl)cc1)C(=O)O | CS[C-](Cc1ccc(Cl)cc1)C(=O)O | 1458 |
| acetoxy | CC(=O)OC(Cc1ccc(Cl)cc1)C(=O)O | CC(=O)O[C-](Cc1ccc(Cl)cc1)C(=O)O | 1499 |
| H | O=C(O)CCc1ccc(Cl)cc1 | O=C(O)[CH-]Cc1ccc(Cl)cc1 | 1507 |
| amino | NC(Cc1ccc(Cl)cc1)C(=O)O | N[C-](Cc1ccc(Cl)cc1)C(=O)O | 1512 |